**Conformers, calculated (isolated molecules, atoms numbered as in the SMILES, hydrogens last, from a machine-learned potential, ±0.4 kJ/mol)**

CS(=O)(=O)C[C@](O)(F)C#N

conformer,shape,relative energy (kJ/mol)
1,C1-S2-C5-C6 77°; S2-C5-C6-O7 58°; C5-C6-O7-H16 -42°; hydrogen bond O7-H···O4 1.84 Å,0.00
2,C1-S2-C5-C6 -83°; S2-C5-C6-O7 -57°; C5-C6-O7-H16 40°; hydrogen bond O7-H···O3 1.84 Å,9.53
3,C1-S2-C5-C6 -156°; S2-C5-C6-O7 62°; C5-C6-O7-H16 -47°; hydrogen bond O7-H···O3 1.86 Å,13.24
4,C1-S2-C5-C6 78°; S2-C5-C6-O7 -60°; C5-C6-O7-H16 172°,19.38
5,C1-S2-C5-C6 161°; S2-C5-C6-O7 -60°; C5-C6-O7-H16 41°; hydrogen bond O7-H···O4 1.86 Å,22.50

16
CS(=O)(=O)C[C@](O)(F)C#N conformer 1, 0.00 kJ/mol
C -1.275 -1.741 0.211
S -0.745 -0.616 -1.034
O -1.869 -0.272 -1.844
O 0.445 -1.153 -1.648
C -0.253 0.870 -0.174
C 1.118 0.782 0.502
O 2.147 0.500 -0.333
F 1.020 -0.181 1.502
C 1.407 2.066 1.183
N 1.561 3.087 1.701
H -2.132 -1.318 0.726
H -0.453 -1.944 0.889
H -1.565 -2.640 -0.330
H -0.228 1.631 -0.953
H -1.026 1.123 0.549
H 1.848 -0.194 -0.948

16
CS(=O)(=O)C[C@](O)(F)C#N conformer 2, 9.53 kJ/mol
C 1.929 -0.023 0.536
S 0.641 -1.165 0.169
O -0.119 -1.389 1.374
O 1.206 -2.271 -0.535
C -0.450 -0.332 -0.975
C -1.487 0.609 -0.358
O -2.302 0.010 0.559
F -2.281 1.028 -1.386
C -0.837 1.832 0.201
N -0.251 2.724 0.647
H 2.572 -0.546 1.240
H 1.517 0.875 0.987
H 2.471 0.197 -0.379
H -0.998 -1.144 -1.454
H 0.150 0.186 -1.721
H -1.761 -0.594 1.097

16
CS(=O)(=O)C[C@](O)(F)C#N conformer 3, 13.24 kJ/mol
C -0.277 1.687 1.727
S -0.967 0.457 0.670
O -1.541 1.126 -0.472
O -1.766 -0.421 1.460
C 0.485 -0.416 0.082
C 0.232 -1.114 -1.260
O -0.073 -0.274 -2.285
F -0.772 -2.036 -1.061
C 1.454 -1.867 -1.637
N 2.437 -2.430 -1.862
H -1.131 2.209 2.153
H 0.334 2.368 1.143
H 0.294 1.200 2.513
H 0.758 -1.145 0.841
H 1.284 0.312 -0.050
H -0.751 0.344 -1.963

16
CS(=O)(=O)C[C@](O)(F)C#N conformer 4, 19.38 kJ/mol
C 0.574 -1.734 1.094
S 1.341 -0.351 0.316
O 2.552 -0.805 -0.295
O 1.348 0.745 1.235
C 0.257 0.080 -1.042
C -0.993 0.860 -0.685
O -1.749 0.125 0.194
F -1.695 1.035 -1.863
C -0.734 2.229 -0.175
N -0.611 3.312 0.205
H -0.407 -1.447 1.455
H 1.234 -1.990 1.920
H 0.521 -2.556 0.386
H 0.883 0.669 -1.711
H -0.045 -0.833 -1.551
H -2.479 0.663 0.516

CC(=O)ON1CCN(C#N)CC1

conformer,shape,relative energy (kJ/mol)
1,C1-C2-O4-N5 173°; C2-O4-N5-C6 86°,0.00
2,C1-C2-O4-N5 178°; C2-O4-N5-C6 -157°,0.03
3,C1-C2-O4-N5 180°; C2-O4-N5-C6 121°,3.62
4,C1-C2-O4-N5 -180°; C2-O4-N5-C6 -123°,3.96
5,C1-C2-O4-N5 180°; C2-O4-N5-C6 120°,9.56

O[C@H]1CCC[C@H](Nc2ccccc2S)CO1

conformer,shape,relative energy (kJ/mol)
1,H17-O1-C2-C3 174°; C5-C6-N7-C8 62°; C6-N7-C8-C9 23°; C12-C13-S14-H31 121°,0.00
2,H17-O1-C2-C3 175°; C5-C6-N7-C8 168°; C6-N7-C8-C9 -24°; C12-C13-S14-H31 -121°,7.56
3,H17-O1-C2-C3 -168°; C5-C6-N7-C8 168°; C6-N7-C8-C9 -19°; C12-C13-S14-H31 -116°,15.48
4,H17-O1-C2-C3 176°; C5-C6-N7-C8 173°; C6-N7-C8-C9 -16°; C12-C13-S14-H31 -120°,16.52
5,H17-O1-C2-C3 -40°; C5-C6-N7-C8 56°; C6-N7-C8-C9 -105°; C12-C13-S14-H31 -157°,24.26

O[C@H]1CCC[C@@H](Nc2ccccc2S)CO1

conformer,shape,relative energy (kJ/mol)
1,H17-O1-C2-C3 -73°; C5-C6-N7-C8 -49°; C6-N7-C8-C9 -39°; C12-C13-S14-H31 -120°; hydrogen bond N7-H···O16 2.10 Å,0.00
2,H17-O1-C2-C3 176°; C5-C6-N7-C8 -150°; C6-N7-C8-C9 -16°; C12-C13-S14-H31 -120°,0.21
3,H17-O1-C2-C3 -177°; C5-C6-N7-C8 -60°; C6-N7-C8-C9 -26°; C12-C13-S14-H31 -119°,1.96
4,H17-O1-C2-C3 -164°; C5-C6-N7-C8 -169°; C6-N7-C8-C9 25°; C12-C13-S14-H31 121°,3.90
5,H17-O1-C2-C3 -56°; C5-C6-N7-C8 -58°; C6-N7-C8-C9 -28°; C12-C13-S14-H31 -118°,4.84

FC(F)N1CS[C@H]2O[C@H](CCCc3cccnc3)S[C@@H]2C1

conformer,shape,relative energy (kJ/mol)
1,F1-C2-N4-C5 178°; O8-C9-C10-C11 66°; C9-C10-C11-C12 -74°; C10-C11-C12-C13 -55°; C11-C12-C13-C14 -61°; C2 on N4 axial; O8 on C7 equatorial; S19 on C20 equatorial,0.00
2,F1-C2-N4-C5 153°; O8-C9-C10-C11 63°; C9-C10-C11-C12 180°; C10-C11-C12-C13 -65°; C11-C12-C13-C14 -71°; C2 on N4 axial; O8 on C7 equatorial; S19 on C20 equatorial,2.45
3,F1-C2-N4-C5 153°; O8-C9-C10-C11 176°; C9-C10-C11-C12 -179°; C10-C11-C12-C13 177°; C11-C12-C13-C14 -88°; C2 on N4 axial; O8 on C7 equatorial; S19 on C20 equatorial,3.65
4,F1-C2-N4-C5 -88°; O8-C9-C10-C11 59°; C9-C10-C11-C12 60°; C10-C11-C12-C13 56°; C11-C12-C13-C14 -110°; C2 on N4 axial; O8 on C7 equatorial; S19 on C20 equatorial,4.24
5,F1-C2-N4-C5 155°; O8-C9-C10-C11 -178°; C9-C10-C11-C12 -58°; C10-C11-C12-C13 -174°; C11-C12-C13-C14 91°; C2 on N4 axial; O8 on C7 equatorial; S19 on C20 equatorial,5.49

FC(F)N1CS[C@H]2O[C@@H](CCCc3cccnc3)S[C@H]2C1

conformer,shape,relative energy (kJ/mol)
1,F1-C2-N4-C5 86°; O8-C9-C10-C11 -179°; C9-C10-C11-C12 178°; C10-C11-C12-C13 62°; C11-C12-C13-C14 -105°; C2 on N4 axial; O8 on C7 axial; S19 on C20 equatorial,0.00
2,F1-C2-N4-C5 170°; O8-C9-C10-C11 56°; C9-C10-C11-C12 -177°; C10-C11-C12-C13 -61°; C11-C12-C13-C14 -70°; C2 on N4 equatorial; O8 on C7 axial; S19 on C20 equatorial,2.37
3,F1-C2-N4-C5 -50°; O8-C9-C10-C11 -64°; C9-C10-C11-C12 178°; C10-C11-C12-C13 179°; C11-C12-C13-C14 -89°; C2 on N4 axial; O8 on C7 axial; S19 on C20 equatorial,3.10
4,F1-C2-N4-C5 -51°; O8-C9-C10-C11 175°; C9-C10-C11-C12 75°; C10-C11-C12-C13 -68°; C11-C12-C13-C14 -61°; C2 on N4 axial; O8 on C7 axial; S19 on C20 equatorial,3.89
5,F1-C2-N4-C5 -177°; O8-C9-C10-C11 56°; C9-C10-C11-C12 -178°; C10-C11-C12-C13 179°; C11-C12-C13-C14 -82°; C2 on N4 axial; O8 on C7 axial; S19 on C20 equatorial,5.56